# Bond strengths (calculated, isolated molecules, 298.15 K, from a machine-learned potential, ±2 kJ/mol)

## NCCC=CCO

bond,radicals formed,bond dissociation enthalpy (kJ/mol)
C-N,[NH2] + [CH2]CC=CCO,366.0
C-C,[CH2]N + [CH2]C=CCO,290.3
C-C,[CH2]CN + [CH]=CCO,431.1
C-C,[CH]=CCCN + [CH2]O,414.1
C-O,[CH2]C=CCCN + [OH],337.0
N-H,[NH]CCC=CCO + [H],416.1
C-H,N[CH]CC=CCO + [H],388.4
C-H,NC[CH]C=CCO + [H],363.7
C-H,NCC[C]=CCO + [H],448.7
C-H,NCCC=[C]CO + [H],453.5
C-H,NCCC=C[CH]O + [H],342.2
O-H,NCCC=CC[O] + [H],446.4

## NC(=O)CC(=O)OCCO

bond,radicals formed,bond dissociation enthalpy (kJ/mol)
C-N,[NH2] + O=[C]CC(=O)OCCO,422.5
C-C,N[C]=O + [CH2]C(=O)OCCO,352.8
C-C,[CH2]C(N)=O + O=[C]OCCO,381.5
C-O,NC(=O)C[C]=O + [O]CCO,424.2
C-O,NC(=O)CC([O])=O + [CH2]CO,388.7
C-C,[CH2]OC(=O)CC(N)=O + [CH2]O,368.1
C-O,[CH2]COC(=O)CC(N)=O + [OH],400.9
N-H,[NH]C(=O)CC(=O)OCCO + [H],475.7
C-H,NC(=O)[CH]C(=O)OCCO + [H],396.2
C-H,NC(=O)CC(=O)O[CH]CO + [H],422.5
C-H,NC(=O)CC(=O)OC[CH]O + [H],385.7
O-H,NC(=O)CC(=O)OCC[O] + [H],448.7

## OCc1ccc(-c2ccccc2)o1

bond,radicals formed,bond dissociation enthalpy (kJ/mol)
C-O,[OH] + [CH2]c1ccc(-c2ccccc2)o1,316.5
C-C,[CH2]O + [c]1ccc(-c2ccccc2)o1,452.0
C-C,OCc1cc[c]o1 + [c]1ccccc1,534.0
O-H,[O]Cc1ccc(-c2ccccc2)o1 + [H],444.0
C-H,O[CH]c1ccc(-c2ccccc2)o1 + [H],332.1
C-H,OCc1[c]cc(-c2ccccc2)o1 + [H],501.7
C-H,OCc1c[c]c(-c2ccccc2)o1 + [H],500.2
C-H,OCc1ccc(-c2[c]cccc2)o1 + [H],471.8
C-H,OCc1ccc(-c2c[c]ccc2)o1 + [H],471.7
C-H,OCc1ccc(-c2cc[c]cc2)o1 + [H],473.2

## C1CC2NCSC2CN1

bond,radicals formed,bond dissociation enthalpy (kJ/mol)
C-H,[CH]1CC2NCSC2CN1 + [H],382.9
C-H,[CH]1CNCC2SCNC12 + [H],413.1
C-H,C1C[C]2NCSC2CN1 + [H],387.0
N-H,C1CC2[N]CSC2CN1 + [H],384.3
C-H,[CH]1NC2CCNCC2S1 + [H],369.6
C-H,C1CC2NCS[C]2CN1 + [H],376.5
C-H,[CH]1NCCC2NCSC12 + [H],391.3
N-H,C1CC2NCSC2C[N]1 + [H],399.5

## Brc1nccc(C2CC2)n1

bond,radicals formed,bond dissociation enthalpy (kJ/mol)
C-Br,[Br] + [c]1nccc(C2CC2)n1,325.7
C-C,Brc1n[c]ccn1 + [CH]1CC1,473.1
C-H,Brc1n[c]cc(C2CC2)n1 + [H],450.4
C-H,Brc1nc[c]c(C2CC2)n1 + [H],481.2
C-H,Brc1nccc([C]2CC2)n1 + [H],428.8
C-H,Brc1nccc(C2[CH]C2)n1 + [H],457.2

## OCNNc1cccnn1

bond,radicals formed,bond dissociation enthalpy (kJ/mol)
C-O,[OH] + [CH2]NNc1cccnn1,392.1
C-N,[CH2]O + [NH]Nc1cccnn1,280.9
N-N,[NH]CO + [NH]c1cccnn1,249.1
C-N,[NH]NCO + [c]1cccnn1,356.2
O-H,[O]CNNc1cccnn1 + [H],443.7
C-H,O[CH]NNc1cccnn1 + [H],398.7
N-H,OC[N]Nc1cccnn1 + [H],332.5
N-H,OCN[N]c1cccnn1 + [H],309.6
C-H,OCNNc1[c]ccnn1 + [H],470.8
C-H,OCNNc1c[c]cnn1 + [H],466.5
C-H,OCNNc1cc[c]nn1 + [H],458.8

## COc1ccc([N+](=O)[O-])s1

bond,radicals formed,bond dissociation enthalpy (kJ/mol)
C-O,[CH3] + [O]c1ccc([N+](=O)[O-])s1,220.3
C-O,C[O] + O=[N+]([O-])c1cc[c]s1,435.4
C-H,[CH2]Oc1ccc([N+](=O)[O-])s1 + [H],413.7
C-H,COc1[c]cc([N+](=O)[O-])s1 + [H],488.0
C-H,COc1c[c]c([N+](=O)[O-])s1 + [H],493.7
C-N,COc1cc[c]s1 + O=[N+][O-],319.8